Calculated enthalpies of isomers (isolated molecules, 298.15 K):

**C5H10BrO2P (±1.7 kJ/mol)**

isomer: ΔH relative to the lowest isomer listed (kJ/mol)
CP(C)CC(=O)[C@H](O)Br: 0.0
CP(C)[C@H](O)C(=O)CBr: 23.8

**C8H11NO2 (±2 kJ/mol)**

O=[N+]([O-])C=C=CCC1CCC1: 514.9
C=CC[C@H]1NC(=O)[C@@H]1[C@@H]1CO1: 218.2
C[C@H](CO)c1ccnc(O)c1: 0.0
C=C(C)CC(=O)OCCC#N: 64.5
C#CCOC(=N)CCC(C)=O: 222.6

**C5H10BNO2S (±0.8 kJ/mol)**

C=C[C@H](S)N/C=C\B(O)O: 0.0
C=C[C@H](S)N/C=C/B(O)O: 5.2